**Geometry and vibrations (computed, isolated molecules, Å, at the energy minimum)**

**CS(=O)(=O)[C@@H]1CCC[C@H]1S, C6H12O2S2**

22
CS(=O)(=O)[C@@H]1CCC[C@H]1S C6H12O2S2
C 0.6892 1.5778 -2.3238
S 1.2523 0.4536 -1.0830
O 1.9064 -0.6413 -1.7452
O 1.9649 1.2055 -0.0884
C -0.2438 -0.1740 -0.3521
C -0.9776 0.8673 0.5188
C -0.7691 0.3842 1.9569
C -0.7472 -1.1340 1.8173
C 0.1368 -1.3438 0.5880
S -0.0954 -2.9881 -0.1272
H 1.5885 1.9935 -2.7720
H 0.1009 2.3656 -1.8623
H 0.1145 1.0299 -3.0651
H -0.8502 -0.5373 -1.1813
H -2.0375 0.8530 0.2655
H -0.6083 1.8797 0.3658
H 0.1967 0.7337 2.3232
H -1.5421 0.7430 2.6335
H -1.7540 -1.5093 1.6168
H -0.3572 -1.6532 2.6899
H 1.1800 -1.2458 0.8888
H 0.8523 -2.8599 -1.0644

Frequencies (harmonic, cm-1): 47, 66, 138, 179, 198, 205, 252, 295, 305, 328, 351, 380, 486, 505, 534, 604, 709, 765, 829, 872, 886, 912, 935, 961, 965, 973, 982, 1048, 1099, 1113, 1150, 1180, 1181, 1234, 1268, 1278, 1298, 1334, 1347, 1354, 1356, 1360, 1374, 1462, 1463, 1487, 1498, 1512, 2699, 3038, 3060, 3062, 3063, 3073, 3089, 3112, 3119, 3125, 3168, 3177
Zero-point energy: 472 kJ/mol
Entropy at 298.15 K (vibrations below 60 cm^-1 counted as 60): 430.3 J/(mol K)
Rotational constants (GHz): 1.383, 0.860, 0.630

**CS(=O)(=O)[C@@H]1CCC[C@@H]1S(C)(=O)=O, C7H14O4S2**

27
CS(=O)(=O)[C@@H]1CCC[C@@H]1S(C)(=O)=O C7H14O4S2
C 0.7442 1.7156 2.2347
S 1.2147 0.2835 1.3222
O 1.9737 -0.5579 2.2027
O 1.8076 0.7057 0.0791
C -0.3388 -0.5717 0.9593
C -0.0870 -2.0856 0.9214
C 0.4681 -2.3535 -0.4863
C -0.0926 -1.2302 -1.3911
C -0.9368 -0.3679 -0.4410
S -1.3925 1.2667 -1.0237
C -0.0853 1.9033 -2.0201
O -1.5351 2.1141 0.1315
O -2.5182 1.0610 -1.8895
H 0.3164 1.3958 3.1807
H 1.6719 2.2576 2.4047
H 0.0396 2.2999 1.6511
H -1.0259 -0.2733 1.7502
H -1.0516 -2.5771 1.0537
H 0.5779 -2.4123 1.7154
H 0.1889 -3.3427 -0.8408
H 1.5552 -2.3034 -0.4694
H -0.7013 -1.6052 -2.2103
H 0.7257 -0.6483 -1.8063
H -1.9399 -0.8011 -0.3784
H 0.0161 1.2859 -2.9074
H -0.4291 2.8982 -2.2957
H 0.8340 1.9430 -1.4468

Frequencies (harmonic, cm-1): 32, 84, 96, 126, 138, 176, 213, 226, 230, 236, 276, 303, 330, 335, 362, 391, 486, 493, 501, 543, 600, 622, 716, 737, 775, 821, 848, 903, 922, 955, 980, 984, 987, 991, 1001, 1037, 1060, 1133, 1146, 1162, 1183, 1199, 1240, 1277, 1278, 1301, 1330, 1342, 1349, 1351, 1355, 1360, 1364, 1371, 1455, 1459, 1474, 1479, 1493, 1498, 1520, 3038, 3061, 3062, 3068, 3075, 3089, 3100, 3121, 3144, 3147, 3167, 3169, 3187, 3200
Zero-point energy: 576 kJ/mol
Entropy at 298.15 K (vibrations below 60 cm^-1 counted as 60): 481.6 J/(mol K)
Rotational constants (GHz): 0.991, 0.574, 0.457

**CS(=O)(=O)OC1CCCC1, C6H12O3S**

22
CS(=O)(=O)OC1CCCC1 C6H12O3S
C 1.1707 -2.4097 1.9525
S -0.1010 -1.2325 1.6758
O -1.3613 -1.8944 1.5712
O 0.0528 -0.1658 2.6077
O 0.3462 -0.7487 0.2417
C -0.6950 -0.2477 -0.6600
C 0.0395 0.1656 -1.9203
C 0.6303 1.5536 -1.5986
C -0.1423 2.0640 -0.3578
C -1.2774 1.0571 -0.1459
H 1.0784 -3.2072 1.2231
H 2.1299 -1.9077 1.8758
H 1.0182 -2.7862 2.9604
H -1.4209 -1.0457 -0.7926
H -0.6959 0.2334 -2.7225
H 0.7852 -0.5702 -2.2125
H 1.6940 1.4792 -1.3834
H 0.5207 2.2264 -2.4469
H -0.5174 3.0765 -0.4890
H 0.5047 2.0646 0.5171
H -2.1348 1.2963 -0.7786
H -1.6246 0.9993 0.8827

Frequencies (harmonic, cm-1): 37, 47, 63, 148, 178, 214, 277, 314, 328, 417, 470, 522, 560, 645, 680, 780, 803, 811, 845, 904, 917, 922, 964, 974, 988, 1004, 1025, 1068, 1103, 1192, 1205, 1216, 1237, 1267, 1309, 1324, 1331, 1360, 1365, 1369, 1383, 1397, 1466, 1467, 1481, 1495, 1500, 1524, 3051, 3062, 3070, 3074, 3079, 3106, 3120, 3122, 3129, 3135, 3178, 3190
Zero-point energy: 486 kJ/mol
Entropy at 298.15 K (vibrations below 60 cm^-1 counted as 60): 423.6 J/(mol K)
Rotational constants (GHz): 2.379, 0.788, 0.757

**CS(=O)(=O)O[C@@H]1CCC[C@@H]1Cl, C6H11ClO3S**

22
CS(=O)(=O)O[C@@H]1CCC[C@@H]1Cl C6H11ClO3S
C -3.2038 1.3667 -0.5881
S -2.3367 -0.1225 -0.2726
O -2.9825 -0.8487 0.7683
O -2.0395 -0.7886 -1.4992
O -1.0089 0.5345 0.2938
C 0.1434 -0.3222 0.3490
C 1.1232 0.2041 1.3892
C 2.5054 -0.2957 0.9121
C 2.2550 -0.9890 -0.4433
C 0.9472 -0.4009 -0.9447
Cl 1.2119 1.2432 -1.6050
H -3.3087 1.9104 0.3452
H -4.1770 1.0758 -0.9739
H -2.6482 1.9388 -1.3239
H -0.1820 -1.3363 0.5959
H 0.8607 -0.1376 2.3872
H 1.0755 1.2913 1.3811
H 3.1851 0.5439 0.7885
H 2.9590 -0.9815 1.6235
H 3.0639 -0.8568 -1.1565
H 2.1043 -2.0615 -0.3020
H 0.4526 -0.9672 -1.7247

Frequencies (harmonic, cm-1): 18, 44, 93, 125, 153, 183, 208, 257, 300, 325, 347, 431, 519, 535, 568, 614, 641, 731, 793, 797, 845, 888, 904, 952, 981, 989, 994, 1027, 1062, 1083, 1154, 1170, 1215, 1221, 1249, 1286, 1298, 1314, 1335, 1348, 1359, 1368, 1396, 1413, 1464, 1467, 1489, 1496, 1520, 3044, 3051, 3074, 3078, 3085, 3119, 3131, 3141, 3162, 3181, 3190
Zero-point energy: 462 kJ/mol
Entropy at 298.15 K (vibrations below 60 cm^-1 counted as 60): 445.3 J/(mol K)
Rotational constants (GHz): 1.545, 0.575, 0.506